# Tautomers, calculated (gas phase, 298.15 K, from a machine-learned potential, ±0.4 kcal/mol)

| tautomer A | tautomer B | ΔH (A to B) (kcal/mol) | ΔG (A to B) (kcal/mol) | B at equilibrium (%) |
| --- | --- | --- | --- | --- |
| CNC(S)=CC1CO1 | CN=C(S)CC1CO1 | -7.4 | -7.5 | >99 |
| CNC(=S)CC1CO1 | CN=C(S)CC1CO1 | 9.5 | 9.1 | <1 |
| CNC(S)=CCC#N | CN=C(S)CCC#N | -8.5 | -9.1 | >99 |
| CNC(=S)CCC#N | CN=C(S)CCC#N | 8.6 | 7.7 | <1 |
| CNC(S)=CCN | CN=C(S)CCN | -8.4 | -8.1 | >99 |
| CNC(=S)CCN | CN=C(S)CCN | 10.9 | 10.5 | <1 |
| CNC(=S)C=C1C=CNC=C1 | CN=C(S)Cc1ccncc1 | -8.0 | -8.4 | >99 |
| CNC(=S)Cc1ccncc1 | CN=C(S)Cc1ccncc1 | 8.5 | 7.9 | <1 |
| CNC(S)=Cc1ccncc1 | CN=C(S)Cc1ccncc1 | -5.7 | -6.4 | >99 |
| CN=C(S)C=C1C=CNC=C1 | CN=C(S)Cc1ccncc1 | -15.5 | -15.7 | >99 |
| CNC=CC(=O)OC | CN=CCC(=O)OC | 5.6 | 5.2 | <1 |
| CN=CCC(=N)O | CN=CCC(N)=O | -13.6 | -13.4 | >99 |
| CN=CC=C(N)O | CN=CCC(N)=O | -6.9 | -7.9 | >99 |
| CNC=CC(=N)O | CN=CCC(N)=O | -11.2 | -11.3 | >99 |
| CNC=CC(N)=O | CN=CCC(N)=O | 0.3 | 0.7 | 23 |